Relaxed molecules, calculated positions (Å). Atoms in no particular order

atom  x (Å)   y (Å)   z (Å)
H1    2.384   -1.959  3.541
H2    -0.608  -2.253  -0.378
C3    0.813   1.186   -0.121
C4    1.869   -1.130  1.632
H5    -2.345  2.454   -0.596
H6    -1.170  0.495   0.398
C7    1.728   -2.026  2.685
C8    -1.815  2.145   -3.134
C9    -1.305  2.228   -0.859
H10   0.511   -0.460  -1.422
C11   0.744   -3.010  2.637
H12   -0.859  -3.853  1.486
H13   -0.663  2.012   1.167
H14   -1.277  3.078   -3.324
C15   -0.095  -3.089  1.533
C16   0.048   -2.189  0.481
H17   2.633   -0.363  1.671
H18   -2.870  2.378   -2.955
H19   -0.773  3.175   -1.008
O20   1.630   2.077   -0.042
O21   -1.257  1.453   -2.039
H22   0.634   -3.709  3.454
C23   1.032   -1.204  0.518
H24   2.205   -0.169  -0.965
C25   -0.639  1.433   0.245
H26   -1.733  1.500   -4.004
C27   1.180   -0.202  -0.600

Bonds of each atom but hydrogen, with their lengths:
C3: O20 1.211, C25 1.518, C27 1.513
C4: C7 1.390, H17 1.083, C23 1.395
C7: H1 1.081, C4 1.390, C11 1.392
C8: H14 1.094, H18 1.095, O21 1.410, H26 1.086
C9: H5 1.096, H19 1.096, O21 1.413, C25 1.515
C11: C7 1.392, C15 1.389, H22 1.081
C15: C11 1.389, H12 1.081, C16 1.392
C16: H2 1.083, C15 1.392, C23 1.393
O20: C3 1.211
O21: C8 1.410, C9 1.413
C23: C4 1.395, C16 1.393, C27 1.509
C25: C3 1.518, H6 1.089, C9 1.515, H13 1.089
C27: C3 1.513, H10 1.091, C23 1.509, H24 1.089

Double bond: C3=O20
Aromatic bonds: C4:C7, C4:C23, C7:C11, C11:C15, C15:C16, C16:C23

SMILES: COCCC(=O)Cc1ccccc1

Atoms in the order of the SMILES: C8, O21, C9, C25, C3, O20, C27, C23, C16, C15, C11, C7, C4

---

atom  x (Å)   y (Å)   z (Å)
H1    -0.044  1.043   2.259
C2    0.219   1.557   -1.899
C3    0.328   -1.983  1.299
H4    -1.858  -0.461  -0.047
H5    1.102   2.204   -1.750
C6    -1.537  0.045   -0.955
H7    1.038   -0.884  -0.921
H8    1.815   0.498   -0.144
H9    0.127   -2.414  2.270
C10   0.894   -0.091  -0.188
H11   -0.449  1.577   0.084
O12   -1.360  -0.961  -1.933
C13   -0.253  0.814   -0.679
H14   -2.321  0.744   -1.254
C15   0.692   0.241   2.340
H16   1.673   0.715   2.398
H17   -1.189  -0.501  -2.760
C18   0.623   -0.689  1.165
O19   -0.285  1.467   -2.995
H20   0.508   -0.289  3.272
H21   0.275   -2.635  0.438

Bonds of each atom but hydrogen, with their lengths:
C2: H5 1.105, C13 1.504, O19 1.210
C3: H9 1.081, C18 1.334, H21 1.081
C6: H4 1.088, O12 1.414, C13 1.522, H14 1.092
C10: H7 1.089, H8 1.094, C13 1.541, C18 1.504
O12: C6 1.414, H17 0.962
C13: C2 1.504, C6 1.522, C10 1.541, H11 1.097
C15: H1 1.092, H16 1.091, C18 1.500, H20 1.088
C18: C3 1.334, C10 1.504, C15 1.500
O19: C2 1.210

Double bonds: C2=O19, C3=C18

SMILES: C=C(C)C[C@@H](C=O)CO

Atoms in the order of the SMILES: C3, C18, C15, C10, C13, C2, O19, C6, O12